Computed torsional energies of Clc1ccc([C@@H]2C=COC2)cc1 (isolated molecules, the rest relaxed at each angle, atoms numbered as in the SMILES, hydrogens last, machine-learned potential, ±0.004 eV)

C4-C5-C6-C7 angle (degrees): energy (eV)
- 0: 0.048
- 30: 0.010
- 60: 0.001
- 90: 0.046
- 120: 0.119
- 150: 0.116
- 180: 0.047
- 210: 0.008
- 240: 0.001
- 270: 0.039
- 300: 0.118
- 330: 0.108